Reaction thermochemistry (calculated, gas phase, 298.15 K, ±0.4 to 0.9 kcal/mol)

| reaction | type | ΔH (kcal/mol) | Gibbs energy of reaction (kcal/mol) |
| --- | --- | --- | --- |
| OCCC=CP + ClCl -> OCC(Cl)C=CP + Cl | chlorination of a saturated carbon | -30.6 | -30.1 |
| OCCC=CP + O -> OCCCC(O)P | addition of water to the C=C bond | -7.9 | 4.2 |
| OCCC=CP + Br -> OCCC(Br)CP | addition of hydrogen bromide to the C=C bond | -16.3 | -5.3 |
| OCCC=CP -> C=CC=CP + O | loss of water | 5.2 | -5.6 |
| C1NCC2OCSC2O1 + OO -> O=S1COC2CNCOC21 + O | oxidation of the sulfur atom with hydrogen peroxide | -42.6 | -41.3 |
| C1NCC2OCSC2O1 + ClCl -> ClC12CNCOC1SCO2 + Cl | chlorination of a saturated carbon | -34.0 | -33.1 |
| C1NCC2OCSC2O1 + ClCl -> ClC12OCNCC1OCS2 + Cl | chlorination of a saturated carbon | -31.0 | -30.2 |
| CC(C)(C)c1cc(C(F)(F)F)ccn1 + C -> Cc1ccnc(C(C)(C)C)c1 + FC(F)F | exchange of groups with methane | 3.6 | 1.0 |
| CC(C)(C)c1cc(C(F)(F)F)ccn1 + O[N+](=O)[O-] -> CC(C)(C)c1nccc(C(F)(F)F)c1[N+](=O)[O-] + O | nitration of the aromatic ring with nitric acid | -16.5 | -14.6 |
| CC(C)(C)c1cc(C(F)(F)F)ccn1 + ClCl -> CC(C)(C)c1cc(C(F)(F)F)cc(Cl)n1 + Cl | chlorination of the aromatic ring | -30.4 | -29.9 |
| CC(C)(C)c1cc(C(F)(F)F)ccn1 + ClCl -> CC(C)(C)c1cc(C(F)(F)F)c(Cl)cn1 + Cl | chlorination of the aromatic ring | -25.7 | -25.0 |